Calculated heats of reaction (isolated molecules, 298.15 K, ±0.02 to 0.05 eV)

reaction                                                                                                               reaction enthalpy (eV)  ΔG (eV)
OCc1cc[nH]c1 + chlorine (ClCl) → OC(Cl)c1cc[nH]c1 + hydrogen chloride (Cl)                                             -1.481                  -1.435
OCc1cc[nH]c1 + chlorine (ClCl) → OCc1c[nH]c(Cl)c1 + hydrogen chloride (Cl)                                             -1.166                  -1.146
OCc1cccc(C(O)C23CCCCC2SCS3)c1 + nitric acid (O[N+](=O)[O-]) → O=[N+]([O-])c1c(CO)cccc1C(O)C12CCCCC1SCS2 + water (O)    -1.093                  -0.974
OCc1cccc(C(O)C23CCCCC2SCS3)c1 + nitric acid (O[N+](=O)[O-]) → O=[N+]([O-])c1cc(CO)cc(C(O)C23CCCCC2SCS3)c1 + water (O)  -1.218                  -1.132